Distorted molecules, computed positions (Å), relaxed positions (Å), forces (eV/Å, ±0.009) and work on the way back, half of force times distance (eV). Atoms in the order of the SMILES, hydrogens last

CC(=O)C[C@H]1C=C[C@H](O)C=C1

23
positions, relaxed positions, forces, work
C -1.178 2.955 -2.227 -1.106 2.838 -2.084 2.198 -5.510 3.825 0.675
C -0.060 2.471 -1.127 -0.078 2.177 -1.203 3.556 -6.451 -2.660 1.017
O 1.225 2.328 -1.360 1.108 2.381 -1.335 -5.730 2.109 1.028 0.404
C -0.645 1.167 -0.038 -0.617 1.248 -0.135 0.585 -0.779 -5.375 0.237
C 0.528 0.257 0.438 0.450 0.365 0.520 -3.494 9.055 7.121 0.917
C -0.073 -0.067 1.758 -0.114 -0.295 1.739 2.661 -15.309 -6.809 1.755
C -0.218 -1.683 1.890 -0.249 -1.615 1.878 0.975 6.537 -3.386 0.227
C 0.259 -2.712 0.774 0.195 -2.605 0.845 -6.563 4.030 0.755 0.452
O 0.990 -3.550 1.422 1.057 -3.587 1.427 6.377 -2.089 3.932 0.262
C 0.983 -2.031 -0.219 0.857 -1.949 -0.326 1.022 4.906 -7.578 0.542
C 0.961 -0.528 -0.530 0.994 -0.628 -0.461 1.776 -11.268 -0.168 0.587
H -0.668 3.590 -2.706 -0.640 3.617 -2.679 3.066 5.063 -4.260 0.054
H -1.796 3.312 -1.557 -1.918 3.249 -1.485 -3.937 2.414 2.538 0.255
H -1.614 2.152 -2.777 -1.541 2.086 -2.744 0.216 -0.713 -0.163 0.029
H -1.450 0.343 -0.513 -1.414 0.631 -0.559 1.876 2.678 0.646 0.405
H -1.139 1.798 0.573 -1.095 1.883 0.618 -1.530 1.210 3.096 0.087
H 1.272 0.983 0.853 1.265 1.032 0.818 0.272 -0.072 -1.188 0.018
H -0.401 0.339 2.520 -0.444 0.362 2.537 -2.674 5.082 6.715 0.173
H -0.563 -2.176 2.723 -0.671 -2.032 2.784 -0.956 -0.692 2.078 0.065
H -0.698 -3.233 0.335 -0.664 -3.188 0.505 1.734 0.650 0.749 0.108
H 1.771 -2.903 1.802 1.843 -3.125 1.730 -2.507 -2.814 -1.110 0.262
H 1.220 -2.725 -1.156 1.267 -2.620 -1.071 0.181 1.569 2.090 0.175
H 1.561 -0.090 -1.245 1.514 -0.223 -1.320 0.894 0.395 -1.876 0.023

Sum of the work: 8.732 eV. Energy above the relaxed shape: 9.424 eV

N#C/C=C\C=N/O

11
positions, relaxed positions, forces, work
N -2.591 -2.009 -0.354 -2.573 -2.078 -0.241 -4.443 -9.014 -1.241 0.201
C -2.091 -1.056 -0.202 -2.130 -1.012 -0.147 5.051 11.303 1.064 0.179
C -1.574 0.399 -0.090 -1.590 0.307 -0.034 -5.181 -7.657 -0.846 0.370
C -0.375 0.650 -0.131 -0.269 0.546 0.030 10.460 -0.954 2.453 0.801
C 0.766 -0.556 0.091 0.726 -0.509 -0.007 -2.288 1.943 -1.969 0.188
N 2.020 -0.372 0.118 1.998 -0.348 0.048 -1.029 1.449 0.248 0.020
O 2.290 1.087 0.085 2.349 0.996 0.150 4.783 -3.117 1.378 0.328
H -2.317 0.990 0.144 -2.305 1.117 -0.004 -3.488 3.369 0.746 0.138
H 0.032 1.562 0.273 0.077 1.565 0.112 -0.040 0.535 -0.803 0.065
H 0.448 -1.585 0.028 0.411 -1.541 -0.087 -0.237 -0.149 0.193 -0.010
H 3.310 0.813 0.383 3.307 0.957 0.178 -3.588 2.291 -1.225 0.296

Sum of the work: 2.576 eV. Energy above the relaxed shape: 2.670 eV